Vibrations (computed, gas phase, harmonic):

C[Si](C)(C)[C@@H]1CCCS[C@H]1C#N, C9H17NSSi:

Harmonic vibrations (cm^-1): 34, 77, 102, 134, 142, 157, 173, 185, 199, 206, 215, 222, 239, 271, 295, 342, 364, 420, 474, 506, 612, 629, 676, 678, 697, 698, 704, 741, 766, 779, 840, 848, 862, 865, 881, 942, 954, 980, 1025, 1072, 1116, 1138, 1160, 1236, 1255, 1281, 1285, 1289, 1296, 1309, 1327, 1344, 1380, 1400, 1459, 1462, 1463, 1471, 1473, 1474, 1480, 1490, 1502, 2276, 2984, 3018, 3023, 3025, 3026, 3042, 3049, 3066, 3087, 3101, 3106, 3106, 3107, 3108, 3110, 3117, 3127
Zero-point energy: 637.5 kJ/mol
Entropy at 298.15 K (vibrations below 60 cm^-1 counted as 60): 504.5 J/(mol K)
Rotational constants (GHz): 1.028, 0.540, 0.507

C[Si](C)(C)[C@@H]1CCCc2ccc3nocc3c21, C14H19NOSi:

Harmonic vibrations (cm^-1): 35, 60, 70, 116, 144, 157, 171, 181, 192, 194, 215, 221, 228, 243, 255, 290, 339, 341, 406, 457, 471, 521, 562, 583, 606, 611, 638, 674, 681, 697, 702, 712, 755, 767, 772, 791, 811, 822, 858, 864, 867, 870, 884, 910, 918, 935, 982, 993, 1002, 1049, 1099, 1119, 1149, 1152, 1178, 1198, 1215, 1219, 1279, 1286, 1289, 1296, 1299, 1308, 1357, 1374, 1388, 1393, 1402, 1440, 1457, 1458, 1463, 1468, 1473, 1479, 1482, 1501, 1502, 1508, 1570, 1603, 1681, 3000, 3013, 3021, 3024, 3026, 3026, 3040, 3057, 3084, 3087, 3102, 3106, 3107, 3114, 3117, 3118, 3167, 3218, 3275
Zero-point energy: 786.0 kJ/mol
Entropy at 298.15 K (vibrations below 60 cm^-1 counted as 60): 542.7 J/(mol K)
Rotational constants (GHz): 0.632, 0.386, 0.282

C[Si](C)(C)[C@@H]1CCN[C@H](Oc2cc3cocc3c3c2CCCC3)O1, C19H27NO3Si:

Harmonic vibrations (cm^-1): 18, 25, 28, 59, 81, 84, 96, 115, 135, 144, 151, 158, 166, 179, 188, 195, 195, 202, 224, 246, 274, 296, 301, 330, 336, 350, 393, 407, 436, 468, 479, 502, 531, 542, 560, 604, 614, 625, 643, 654, 673, 679, 691, 703, 704, 729, 742, 760, 763, 775, 787, 831, 839, 840, 857, 865, 867, 872, 884, 895, 906, 921, 947, 957, 980, 1003, 1022, 1039, 1060, 1072, 1074, 1098, 1108, 1130, 1146, 1160, 1166, 1176, 1192, 1211, 1228, 1247, 1256, 1262, 1277, 1284, 1286, 1287, 1294, 1302, 1310, 1323, 1337, 1373, 1373, 1376, 1380, 1385, 1394, 1400, 1404, 1412, 1450, 1457, 1461, 1462, 1469, 1470, 1474, 1477, 1480, 1485, 1492, 1496, 1503, 1505, 1539, 1596, 1604, 1694, 2920, 2984, 3010, 3023, 3025, 3026, 3026, 3028, 3028, 3031, 3034, 3057, 3079, 3082, 3084, 3088, 3102, 3105, 3108, 3109, 3110, 3116, 3118, 3227, 3283, 3288, 3506
Zero-point energy: 1130.8 kJ/mol
Entropy at 298.15 K (vibrations below 60 cm^-1 counted as 60): 680.7 J/(mol K)
Rotational constants (GHz): 0.353, 0.127, 0.103

C[Si](C)(C)[C@@H]1CCNC1, C7H17NSi:

Harmonic vibrations (cm^-1): 31, 50, 109, 143, 151, 161, 172, 190, 199, 208, 264, 293, 346, 486, 632, 660, 675, 698, 700, 734, 762, 778, 824, 854, 860, 861, 884, 927, 946, 952, 1020, 1030, 1060, 1108, 1165, 1229, 1270, 1283, 1288, 1289, 1295, 1300, 1332, 1347, 1368, 1458, 1460, 1461, 1466, 1471, 1473, 1478, 1499, 1501, 1518, 3004, 3024, 3024, 3025, 3027, 3040, 3052, 3090, 3104, 3107, 3107, 3107, 3108, 3110, 3110, 3116, 3498
Zero-point energy: 606.3 kJ/mol
Entropy at 298.15 K (vibrations below 60 cm^-1 counted as 60): 455.8 J/(mol K)
Rotational constants (GHz): 2.181, 0.864, 0.790